Geometry (computed, gas phase, Å, at the energy minimum)

44
C15H20ClFN2O3SSi
H -0.34 -3.18 1.52
H 2.17 0.08 2.10
C -1.28 -0.41 2.96
H -0.92 1.65 3.23
H -0.41 -2.79 -4.59
C 2.19 -1.03 2.12
C 1.44 -2.31 -1.97
H 1.17 -3.55 -4.31
C 0.14 -0.18 -0.33
C -1.15 0.26 -0.10
H 0.81 5.35 -1.35
H -0.91 -1.41 3.13
C -2.56 -0.27 2.21
Cl 2.11 2.86 -1.62
C 2.49 -1.68 0.82
C 0.81 1.92 -0.96
C -0.08 -3.33 0.47
H 0.55 -4.22 0.40
H 2.06 -1.54 -2.44
H 1.05 -1.78 -4.48
H 0.35 0.49 3.93
H 3.17 -1.06 0.23
O 0.30 -2.55 -2.71
O -1.86 4.35 -1.07
H -2.91 0.76 2.22
H -3.00 2.93 -0.57
H -0.98 -3.48 -0.10
H 1.07 4.62 0.23
S -2.41 -0.84 0.47
Si 0.91 -1.91 -0.18
C -0.44 2.51 -0.71
C 0.31 5.00 -0.44
C -0.58 0.64 3.39
C 0.55 -2.67 -4.10
C -1.48 1.62 -0.35
H -3.34 -0.91 2.62
H -3.45 1.32 -0.07
O 1.92 -1.62 3.14
F 2.24 -3.46 -1.94
H 2.92 -2.67 0.98
H -0.22 5.84 0.00
N 1.10 0.65 -0.81
N -2.75 2.04 -0.17
C -0.73 3.97 -0.80
SMILES: C=CCSc1c([Si@](C)(CC=O)[C@@H](F)OC)nc(Cl)c(C(C)=O)c1N